Conformers (computed, isolated molecules, atoms numbered as in the SMILES, hydrogens last, ±0.004 eV)

N=C(CC(F)(F)F)C(F)(F)F:

conformer	shape	relative energy (eV)
1	N1-C2-C3-C4 -115°; C2-C3-C4-F5 48°; N1-C2-C8-F9 -137°	0.000
2	N1-C2-C3-C4 60°; C2-C3-C4-F5 178°; N1-C2-C8-F9 121°	0.027

NC(=O)[C@@H]1CS[C@@H]2CNC[C@@H]21:

conformer	shape	relative energy (eV)
1	H12-N1-C2-O3 172°; N1-C2-C4-C5 -39°	0.000
2	H12-N1-C2-O3 -3°; N1-C2-C4-C5 -157°	0.012
3	H12-N1-C2-O3 -166°; N1-C2-C4-C5 75°; hydrogen bond N1-H···N9 2.07 Å	0.022
4	H12-N1-C2-O3 175°; N1-C2-C4-C5 -19°	0.043
5	H12-N1-C2-O3 -178°; N1-C2-C4-C5 40°	0.068

NC(=O)[C@@H]1CS[C@H]2CNC[C@@H]21:

conformer	shape	relative energy (eV)
1	H12-N1-C2-O3 -168°; N1-C2-C4-C5 20°	0.000
2	H12-N1-C2-O3 1°; N1-C2-C4-C5 -144°	0.049
3	H12-N1-C2-O3 -1°; N1-C2-C4-C5 -145°	0.078
4	H12-N1-C2-O3 -173°; N1-C2-C4-C5 -82°	0.094

NC(=O)[C@@H]1CS[C@H]2CNC[C@H]21:

conformer	shape	relative energy (eV)
1	H12-N1-C2-O3 -166°; N1-C2-C4-C5 27°	0.000
2	H12-N1-C2-O3 -6°; N1-C2-C4-C5 31°	0.001
3	H12-N1-C2-O3 -178°; N1-C2-C4-C5 -116°	0.004
4	H12-N1-C2-O3 -6°; N1-C2-C4-C5 36°	0.010
5	H12-N1-C2-O3 -171°; N1-C2-C4-C5 -58°	0.055

C1C[C@@H]2CCS[C@H]2CN1:

conformer	shape	relative energy (eV)
1	C4 on C3 equatorial; S6 on C7 equatorial	0.000
2	C4 on C3 equatorial; S6 on C7 equatorial	0.007
3	differs in other angles	0.259
4	differs in other angles	0.270

NC(=O)c1cc(S(=O)(=O)c2nc[nH]n2)c(CCO)cc1C=O:

conformer	shape	relative energy (eV)
1	H23-N1-C2-O3 -2°; N1-C2-C4-C5 36°; C5-C6-S7-O8 7°; C6-S7-C10-N11 67°; C6-C15-C16-C17 99°; hydrogen bond O18-H···O9 1.98 Å	0.000
2	H23-N1-C2-O3 -4°; N1-C2-C4-C5 37°; C5-C6-S7-O8 -3°; C6-S7-C10-N11 143°; C6-C15-C16-C17 -101°; hydrogen bond O18-H···O9 1.98 Å	0.022
3	H23-N1-C2-O3 -167°; N1-C2-C4-C5 38°; C5-C6-S7-O8 -165°; C6-S7-C10-N11 46°; C6-C15-C16-C17 76°; hydrogen bond O18-H···N11 2.12 Å	0.042
4	H23-N1-C2-O3 -2°; N1-C2-C4-C5 36°; C5-C6-S7-O8 7°; C6-S7-C10-N11 65°; C6-C15-C16-C17 92°	0.058
5	H23-N1-C2-O3 -4°; N1-C2-C4-C5 37°; C5-C6-S7-O8 -2°; C6-S7-C10-N11 157°; C6-C15-C16-C17 -96°	0.117